Calculated bond strengths of COC(=O)Cc1cccc(O[N+](=O)[O-])c1 (isolated molecules, 298.15 K, from a machine-learned potential, ±3 kJ/mol)

| bond | radicals formed | bond dissociation enthalpy (kJ/mol) |
| --- | --- | --- |
| C-H | COC(=O)Cc1[c]c(O[N+](=O)[O-])ccc1 + [H] (hydrogen atom) | 483 |
| C-H | COC(=O)Cc1cc[c]c(O[N+](=O)[O-])c1 + [H] (hydrogen atom) | 482 |
| C-H | COC(=O)Cc1[c]ccc(O[N+](=O)[O-])c1 + [H] (hydrogen atom) | 475 |
| C-H | COC(=O)Cc1c[c]cc(O[N+](=O)[O-])c1 + [H] (hydrogen atom) | 474 |
| C-O | C[O] (methoxy radical) + O=[C]Cc1cccc(O[N+](=O)[O-])c1 | 420 |
| C-H | [CH2]OC(=O)Cc1cccc(O[N+](=O)[O-])c1 + [H] (hydrogen atom) | 418 |
| C-C | [CH2]C(=O)OC + O=[N+]([O-])Oc1c[c]ccc1 | 414 |
| C-O | COC(=O)Cc1c[c]ccc1 + [O][N+](=O)[O-] | 394 |
| C-O | [CH3] (methyl radical) + [O]C(=O)Cc1cccc(O[N+](=O)[O-])c1 | 369 |
| C-H | COC(=O)[CH]c1cccc(O[N+](=O)[O-])c1 + [H] (hydrogen atom) | 354 |
| C-C | CO[C]=O + [CH2]c1cccc(O[N+](=O)[O-])c1 | 338 |
| N-O | COC(=O)Cc1cccc([O])c1 + O=[N+][O-] | 74 |